Calculated enthalpies of isomers of C10H15BN6O3S2 (gas phase, 298.15 K, ±0.3 kcal/mol)

isomer: relative enthalpy (kcal/mol)
C[C@@H](c1ncns1)[C@H](c1nnsn1)N1CC[C@@H](B(O)O)OC1: 0.0
C[C@@H](c1ncns1)[C@@H](c1nnsn1)N1CC[C@H](B(O)O)OC1: 2.6
C[C@@H](c1ncns1)[C@@H](c1nnsn1)N1CC[C@@H](B(O)O)OC1: 3.6